Electron affinities of radicals, calculated (gas phase, 298.15 K, machine-learned potential, ±0.5 kcal/mol)

radical: anion, electron affinity (kcal/mol)
C#Cc1ccc(C[NH])nn1: C#Cc1ccc(C[NH-])nn1, 33.1
O=C[CH]OCCc1ccccc1: O=C[CH-]OCCc1ccccc1, 40.4
[CH2]C(=O)OCOCOCC=C: C=CCOCOCOC([CH2-])=O, 47.7
CN(C[N]Cc1c(C#N)nnc2ccccc12)c1nnon1: CN(C[N-]Cc1c(C#N)nnc2ccccc12)c1nnon1, 57.1
[O]c1nscc1C(F)(F)F: [O-]c1nscc1C(F)(F)F, 73.3
[C]#Cc1ccc(CN)nn1: [C-]#Cc1ccc(CN)nn1, 83.7